# Computed isomers (isolated molecules, 298.15 K)

## C12H16O (±0.2 kcal/mol)

isomer,ΔH relative to the lowest isomer listed (kcal/mol)
CC[C@@H](O)/C=C/c1ccc(C)cc1,0.0
CC[C@@H](O)/C=C\c1ccc(C)cc1,2.2

## C5H5F3O3 (±0.2 kcal/mol)

isomer,ΔH relative to the lowest isomer listed (kcal/mol)
O=C1OC[C@@H](O)[C@@H]1C(F)(F)F,0.0
O=C1OC[C@@H](O)[C@H]1C(F)(F)F,1.5

## C18H13N3OS (±1 kcal/mol)

isomer,ΔH relative to the lowest isomer listed (kcal/mol)
C(#Cc1nccs1)/C=N\c1ccccc1OCc1cccnc1,51.2
c1ccc(Oc2cc(Cc3nnsn3)c3ccccc3c2)cc1,0.0